Reaction thermochemistry (computed, isolated molecules, 298.15 K, from a machine-learned potential, ±0.02 eV):

reaction: type; heat of reaction (eV)
CC(=O)NCSCC#N + O -> CC(=O)O + N#CCSCN: hydrolysis of the C(=O)-N bond; 0.275
CC(=O)NCSCC#N + O -> CC(=O)NCSCC(N)=O: addition of water to the C≡N bond; -0.841
CC(=O)OC=CCF + Cl -> CC(=O)OCC(Cl)CF: addition of hydrogen chloride to the C=C bond; -0.622
CC(=O)OC=CCF + C -> CC=COC(C)=O + CF: exchange of groups with methane; 0.179
CCOc1ncncn1 + C -> CC + COc1ncncn1: exchange of groups with methane; 0.254
CCOc1ncncn1 + ClCl -> CCOc1ncnc(Cl)n1 + Cl: chlorination of the aromatic ring; -1.313
CSCCOC=O + OO -> CSCCOC(=O)O + O: oxidation of the C(=O)-H group with hydrogen peroxide; -3.502
CSCCOC=O + ClCl -> CSC(Cl)COC=O + Cl: chlorination of a saturated carbon; -1.214
CCNC(=O)C(N)S + C -> CC(N)S + CCNC=O: exchange of groups with methane; 0.370
CCNC(=O)C(N)S + C -> CCNC(C)=O + NCS: exchange of groups with methane; 0.242
CC(=O)CC(=O)C=CF + [H][H] -> CC(=O)CC(=O)CCF: hydrogenation of the C=C bond; -1.194
CC(=O)CC(=O)C=CF + Cl -> CC(=O)CC(=O)CC(F)Cl: addition of hydrogen chloride to the C=C bond; -0.598